Calculated geometry (gas phase, Å, at the energy minimum)

C[C@H](C#N)c1c(Cl)ccc(/C=C(/O)C(=O)O)c1/C=C\C=O, C15H12ClNO4:

Rotational constants (GHz): 0.453, 0.212, 0.174

33
C[C@H](C#N)c1c(Cl)ccc(/C=C(/O)C(=O)O)c1/C=C\C=O
C -3.117 -0.143 1.280
C -1.931 -0.060 2.249
C -1.812 1.285 2.822
N -1.745 2.341 3.290
C -0.647 -0.546 1.606
C -0.257 -1.879 1.779
Cl -1.199 -2.959 2.758
C 0.879 -2.396 1.177
C 1.650 -1.578 0.370
C 1.279 -0.255 0.131
C 2.112 0.611 -0.719
C 2.588 0.315 -1.938
O 3.473 1.142 -2.541
C 2.282 -0.887 -2.786
O 3.082 -1.216 -3.629
O 1.139 -1.536 -2.619
C 0.129 0.257 0.754
C -0.229 1.675 0.503
C -0.782 2.164 -0.619
C -1.204 1.367 -1.780
O -0.933 0.197 -1.974
H -2.952 0.497 0.416
H -4.036 0.165 1.775
H -3.223 -1.171 0.939
H -2.141 -0.713 3.096
H 1.153 -3.425 1.350
H 2.552 -1.966 -0.082
H 2.428 1.562 -0.304
H 3.794 0.662 -3.319
H 0.508 -1.012 -2.096
H -0.020 2.377 1.301
H -0.996 3.223 -0.676
H -1.826 1.904 -2.512

C[C@H](C#N)c1c(Cl)ccc(/C=C(\O)C(=O)O)c1/C=C/C=O, C15H12ClNO4:

Rotational constants (GHz): 0.365, 0.190, 0.132

33
C[C@H](C#N)c1c(Cl)ccc(/C=C(\O)C(=O)O)c1/C=C/C=O
C 0.700 1.600 3.406
C 0.029 2.237 2.181
C -1.434 2.162 2.280
N -2.582 2.129 2.412
C 0.589 1.688 0.880
C 1.615 2.387 0.245
Cl 2.250 3.855 0.919
C 2.183 1.941 -0.941
C 1.740 0.762 -1.505
C 0.732 0.005 -0.895
C 0.360 -1.298 -1.442
C 0.497 -1.717 -2.712
O 0.988 -0.970 -3.725
C 0.077 -3.067 -3.152
O 0.174 -3.401 -4.312
O -0.413 -3.853 -2.190
C 0.144 0.481 0.299
C -0.942 -0.265 0.957
C -1.996 -0.824 0.347
C -3.018 -1.516 1.142
O -3.976 -2.080 0.662
H 0.525 0.526 3.441
H 0.317 2.045 4.322
H 1.773 1.772 3.349
H 0.255 3.302 2.201
H 2.971 2.516 -1.403
H 2.191 0.405 -2.417
H -0.073 -2.021 -0.769
H 0.913 -1.519 -4.520
H -0.669 -4.682 -2.613
H -0.909 -0.337 2.039
H -2.152 -0.773 -0.723
H -2.859 -1.493 2.235

CN(C)c1c(Cl)ccc2ccccc12, C12H12ClN:

Rotational constants (GHz): 1.082, 0.494, 0.364

26
CN(C)c1c(Cl)ccc2ccccc12
C -2.460 -0.821 1.219
N -1.376 0.146 1.184
C -1.268 0.946 2.394
C -0.146 -0.335 0.659
C 0.660 -1.276 1.265
Cl 0.223 -1.984 2.788
C 1.874 -1.715 0.693
C 2.286 -1.204 -0.505
C 1.505 -0.235 -1.180
C 1.914 0.308 -2.422
C 1.147 1.247 -3.062
C -0.065 1.679 -2.485
C -0.487 1.171 -1.282
C 0.287 0.200 -0.598
H -3.402 -0.284 1.339
H -2.373 -1.549 2.032
H -2.493 -1.358 0.273
H -1.093 0.352 3.297
H -2.195 1.505 2.524
H -0.453 1.658 2.282
H 2.460 -2.453 1.221
H 3.216 -1.536 -0.947
H 2.846 -0.031 -2.856
H 1.469 1.657 -4.009
H -0.666 2.419 -2.995
H -1.412 1.494 -0.829

O=Cc1ncc(OC(=O)c2cnsc2)cn1, C9H5N3O3S:

Rotational constants (GHz): 2.207, 0.174, 0.166

21
O=Cc1ncc(OC(=O)c2cnsc2)cn1
O -0.627 -4.034 3.935
C -1.270 -3.122 3.485
C -0.827 -2.276 2.327
N 0.349 -2.542 1.761
C 0.694 -1.757 0.746
C -0.130 -0.730 0.310
O 0.266 -0.001 -0.792
C 0.270 1.366 -0.676
O -0.045 1.948 0.323
C 0.711 1.997 -1.923
C 0.816 3.404 -2.079
N 1.218 3.827 -3.258
S 1.486 2.527 -4.234
C 1.067 1.359 -3.088
C -1.339 -0.538 0.959
N -1.690 -1.320 1.978
H -2.250 -2.827 3.890
H 1.643 -1.943 0.260
H 0.591 4.121 -1.303
H 1.091 0.300 -3.283
H -2.025 0.242 0.663

C1COC[C@H]2OCC[C@H]2C1, C8H14O2:

Rotational constants (GHz): 2.511, 1.087, 0.821

24
C1COC[C@H]2OCC[C@H]2C1
C -0.692 1.092 -1.767
C 0.568 1.918 -1.578
O 1.686 1.184 -1.117
C 1.594 0.794 0.238
C 1.004 -0.592 0.390
O 1.073 -0.918 1.774
C 0.097 -1.922 1.992
C -1.108 -1.440 1.204
C -0.474 -0.791 -0.039
C -1.228 0.456 -0.487
H -0.504 0.316 -2.513
H -1.451 1.759 -2.185
H 0.875 2.349 -2.530
H 0.365 2.742 -0.883
H 2.607 0.779 0.640
H 1.013 1.519 0.816
H 1.634 -1.290 -0.174
H -0.068 -2.004 3.063
H 0.457 -2.886 1.612
H -1.805 -2.238 0.953
H -1.642 -0.686 1.783
H -0.492 -1.502 -0.868
H -1.239 1.194 0.321
H -2.270 0.167 -0.644

C1COC[C@H]2OCC[C@@H]2C1, C8H14O2:

Rotational constants (GHz): 2.371, 1.140, 0.839

24
C1COC[C@H]2OCC[C@@H]2C1
C -1.002 1.970 0.421
C 0.340 2.061 1.132
O 0.563 0.921 1.947
C 1.374 -0.084 1.372
C 0.946 -0.482 -0.037
O 1.386 -1.816 -0.294
C 0.318 -2.565 -0.881
C -0.711 -1.539 -1.326
C -0.562 -0.457 -0.260
C -1.074 0.913 -0.678
H -1.752 1.758 1.186
H -1.244 2.948 -0.001
H 0.337 2.923 1.800
H 1.163 2.196 0.422
H 2.424 0.228 1.373
H 1.275 -0.956 2.015
H 1.420 0.175 -0.777
H -0.102 -3.242 -0.132
H 0.725 -3.158 -1.698
H -0.445 -1.131 -2.303
H -1.718 -1.948 -1.384
H -1.060 -0.780 0.659
H -0.492 1.242 -1.544
H -2.109 0.824 -1.016